Computed isomers (gas phase, 298.15 K)

C9H16O (±0.2 kcal/mol):

isomer: enthalpy above the lowest of these (kcal/mol)
- OCC[C@H]1CC[C@@H]1C1CC1: 0.0
- OCC[C@H]1CC[C@H]1C1CC1: 2.1

C5H9NO3 (±0.4 kcal/mol):

- CCC(=O)OC(=O)CN: 0.0
- NCCOC(=O)CC=O: 13.8

C9H11NO3 (±0.6 kcal/mol):

- CC(=O)O[C@@H]1C=C[C@H](C(N)=O)C=C1: 0.0
- COC(=O)[C@@H]1C=C[C@H](C(N)=O)C=C1: 3.2
- CC(=O)C[C@@H]1C=C[C@H]([N+](=O)[O-])C=C1: 81.2

C9H13NO (±0.2 kcal/mol):

- C#C[C@H]1CCCC[C@@H]1C(N)=O: 0.0
- C#C[C@H]1CCCC[C@H]1C(N)=O: 1.1

C8H13NO2 (±0.5 kcal/mol):

- NC[C@H]1CCC=C1CC(=O)O: 0.0
- CCC/C=C/C(=O)CC(N)=O: 1.1
- CC[C@H](N)c1cc(CO)co1: 23.2
- C=CC(C=C)OC(=O)CCN: 29.6
- Cc1noc(C(C)C)c1CO: 32.8
- C=C[C@H]1CCN(OC(C)=O)C1: 48.8

C10H17OPS (±0.2 kcal/mol):

- C=C[C@H](CC(C)=O)S/C=C/P(C)C: 0.0
- C=C[C@H](CC(C)=O)S/C=C\P(C)C: 0.0

C18H20N2 (±0.3 kcal/mol):

- C(=N\C1C[C@H]2Cc3ccccc3C[C@@H]2C1)/c1ccc[nH]1: 0.0
- C(=N/[C@H]1C[C@@H]2Cc3ccccc3C[C@@H]2C1)/c1ccc[nH]1: 5.2
- C(=N/[C@@H]1C[C@@H]2Cc3ccccc3C[C@@H]2C1)/c1ccc[nH]1: 6.0
- C(=N/C1C[C@H]2Cc3ccccc3C[C@@H]2C1)/c1ccc[nH]1: 6.8

C5H8Si (±0.3 kcal/mol):

- [SiH3]C1C=CC=C1: 0.0
- C=CC=C=C[SiH3]: 29.4
- C#C/C(C)=C\[SiH3]: 31.8
- C#C/C=C\C[SiH3]: 32.2
- C#CC/C=C/[SiH3]: 36.2
- C#C[C@H]1C[C@@H]1[SiH3]: 41.8
- [SiH3][C@@H]1[C@@H]2C=C[C@H]12: 51.3
- C=CC1=C[C@H]1[SiH3]: 51.9